Calculated forces (kJ/mol/Å, ±0.9) and positions (Å), a distorted molecule. Atoms in the order of the SMILES, hydrogens last

C[Si](C)(C)COCOC[C@@H]1CO1:

Energy above the relaxed shape: 31.7 kJ/mol

C1: force (28.9, -14.7, -162.8); at (-2.698, -2.106, 1.862)
Si2: force (90.3, -152.5, -21.9); at (-2.033, -0.629, 0.865)
C3: force (35.8, 149.3, -158.0); at (-1.191, 0.551, 1.998)
C4: force (-212.6, -67.8, 29.7); at (-3.327, 0.162, -0.141)
C5: force (-16.2, 48.3, -37.9); at (-0.700, -1.329, -0.328)
O6: force (-39.0, 46.7, 75.7); at (-0.172, -0.240, -1.118)
C7: force (-52.7, -120.9, -94.3); at (0.971, -0.527, -1.838)
O8: force (18.7, 27.5, 38.1); at (2.077, -0.842, -1.053)
C9: force (70.6, -68.8, 138.3); at (2.530, 0.276, -0.310)
C10: force (91.4, 25.0, -85.4); at (3.361, 1.185, -1.126)
C11: force (37.5, -41.9, -67.5); at (3.507, 2.614, -0.818)
O12: force (5.3, 35.6, 39.4); at (2.686, 2.160, -1.921)
H13: force (-55.2, 10.9, 70.8); at (-3.457, -1.772, 2.529)
H14: force (25.0, 3.2, 41.9); at (-1.903, -2.617, 2.382)
H15: force (6.7, 49.8, 24.0); at (-3.135, -2.876, 1.193)
H16: force (-63.4, -72.8, 41.0); at (-0.704, 1.387, 1.413)
H17: force (78.8, -73.9, 78.6); at (-0.398, 0.129, 2.548)
H18: force (-48.2, 38.6, 64.7); at (-1.897, 0.998, 2.659)
H19: force (52.6, 80.4, -72.4); at (-2.964, 0.936, -0.759)
H20: force (38.3, -16.0, -23.0); at (-4.109, 0.610, 0.508)
H21: force (58.2, 45.7, 43.0); at (-3.884, -0.569, -0.781)
H22: force (34.7, -9.0, 26.1); at (0.094, -1.813, 0.225)
H23: force (-31.6, -26.6, 8.0); at (-1.067, -2.064, -1.045)
H24: force (13.9, 39.9, 22.1); at (0.803, -1.438, -2.453)
H25: force (12.0, 22.6, -0.7); at (1.141, 0.327, -2.482)
H26: force (6.5, -12.6, -15.7); at (1.703, 0.818, 0.168)
H27: force (-74.2, 39.4, -72.1); at (3.196, -0.148, 0.500)
H28: force (-35.2, 14.1, 30.2); at (4.185, 0.699, -1.671)
H29: force (-54.3, -32.5, 23.2); at (4.421, 3.148, -1.120)
H30: force (-22.5, 33.0, 16.8); at (2.970, 2.982, 0.034)